**Computed bond dissociation enthalpies (isolated molecules, 298.15 K, some bonds left out, from a machine-learned potential, ±2 kJ/mol)**

CCCC(Br)CC:

bond: radicals formed | bond dissociation enthalpy (kJ/mol)
C-Br: CC[CH]CCC + bromine atom, [Br] | 301
C-C: ethyl radical, [CH2]C + [CH2]C(Br)CC | 364
C-C: [CH2]C(Br)CCC + methyl radical, [CH3] | 368
C-C: CCC[CH]Br + ethyl radical, [CH2]C | 372
C-C: [CH2]CC + CC[CH]Br | 374
C-C: methyl radical, [CH3] + [CH2]CC(Br)CC | 376
C-H: C[CH]C(Br)CCC + hydrogen atom, [H] | 401
C-H: CC[CH]C(Br)CC + hydrogen atom, [H] | 402
C-H: CCC[C](Br)CC + hydrogen atom, [H] | 407
C-H: C[CH]CC(Br)CC + hydrogen atom, [H] | 414
C-H: [CH2]CCC(Br)CC + hydrogen atom, [H] | 424
C-H: [CH2]CC(Br)CCC + hydrogen atom, [H] | 426

OCCN1C=CNC=C1:

C-N: [CH2]CO + C1=CNC=C[N]1 | 206
N-H: OCCN1C=C[N]C=C1 + hydrogen atom, [H] | 260
C-C: [CH2]O + [CH2]N1C=CNC=C1 | 325
C-H: OC[CH]N1C=CNC=C1 + hydrogen atom, [H] | 371
C-H: O[CH]CN1C=CNC=C1 + hydrogen atom, [H] | 392
C-O: hydroxyl radical, [OH] + [CH2]CN1C=CNC=C1 | 402
C-H: OCCN1[C]=CNC=C1 + hydrogen atom, [H] | 410
C-H: OCCN1C=[C]NC=C1 + hydrogen atom, [H] | 414
O-H: [O]CCN1C=CNC=C1 + hydrogen atom, [H] | 435

CC(C)(C)c1cccc(C(=O)NCS)c1:

C-S: [CH2]NC(=O)c1cccc(C(C)(C)C)c1 + sulfanyl radical, [SH] | 287
C-C: methyl radical, [CH3] + C[C](C)c1cccc(C(=O)NCS)c1 | 317
S-H: CC(C)(C)c1cccc(C(=O)NC[S])c1 + hydrogen atom, [H] | 370
C-N: CC(C)(C)c1cccc(C([NH])=O)c1 + [CH2]S | 372
C-H: CC(C)(C)c1cccc(C(=O)N[CH]S)c1 + hydrogen atom, [H] | 383
C-N: CC(C)(C)c1cccc([C]=O)c1 + [NH]CS | 402
C-C: tert-butyl radical, C[C](C)C + O=C(NCS)c1c[c]ccc1 | 413
C-H: [CH2]C(C)(C)c1cccc(C(=O)NCS)c1 + hydrogen atom, [H] | 427
C-C: CC(C)(C)c1c[c]ccc1 + O=[C]NCS | 429
N-H: CC(C)(C)c1cccc(C(=O)[N]CS)c1 + hydrogen atom, [H] | 443
C-H: CC(C)(C)c1[c]c(C(=O)NCS)ccc1 + hydrogen atom, [H] | 458
C-H: CC(C)(C)c1cc[c]c(C(=O)NCS)c1 + hydrogen atom, [H] | 465
C-H: CC(C)(C)c1[c]ccc(C(=O)NCS)c1 + hydrogen atom, [H] | 466
C-H: CC(C)(C)c1c[c]cc(C(=O)NCS)c1 + hydrogen atom, [H] | 470

CC(=O)C1CCN(F)C1:

F-N: CC(=O)C1CC[N]C1 + fluorine atom, [F] | 294
C-C: acetyl radical, C[C]=O + FN1C[CH]CC1 | 341
C-C: methyl radical, [CH3] + O=[C]C1CCN(F)C1 | 357
C-H: CC(=O)[C]1CCN(F)C1 + hydrogen atom, [H] | 373
C-H: [CH2]C(=O)C1CCN(F)C1 + hydrogen atom, [H] | 407
C-H: CC(=O)C1[CH]CN(F)C1 + hydrogen atom, [H] | 413

O=[N+]([O-])c1cnc(C(F)(F)F)nc1:

C-N: O=[N+][O-] + FC(F)(F)c1nc[c]cn1 | 290
C-C: O=[N+]([O-])c1cn[c]nc1 + F[C](F)F | 429
C-H: O=[N+]([O-])c1[c]nc(C(F)(F)F)nc1 + hydrogen atom, [H] | 461
C-F: O=[N+]([O-])c1cnc([C](F)F)nc1 + fluorine atom, [F] | 480

COCC(O)CF:

C-C: [CH2]OC + O[CH]CF | 351
C-O: methyl radical, [CH3] + [O]CC(O)CF | 354
C-O: methoxy radical, C[O] + [CH2]C(O)CF | 362
C-C: COC[CH]O + [CH2]F | 369
C-H: COC[C](O)CF + hydrogen atom, [H] | 391
C-H: CO[CH]C(O)CF + hydrogen atom, [H] | 404
C-H: [CH2]OCC(O)CF + hydrogen atom, [H] | 406
C-O: COC[CH]CF + hydroxyl radical, [OH] | 409
C-H: COCC(O)[CH]F + hydrogen atom, [H] | 424
O-H: COCC([O])CF + hydrogen atom, [H] | 449
C-F: [CH2]C(O)COC + fluorine atom, [F] | 472